## Bonds broken and formed, computed (gas phase, 298.15 K, bond dissociation enthalpies in kcal/mol, ±0.5 kcal/mol)

CC(C)NC(=O)NC1CC1 + N → CN + CCNC(=O)NC1CC1; broken C-C in CC(C)NC(=O)NC1CC1 84.3, N-H in N 107.2; formed C-N in CN 84.2, C-H in CCNC(=O)NC1CC1 93.4; ΔH 191.5 - 177.6 = 13.9 kcal/mol